Computed effects of one substituent (gas phase):

Length of the C-C bond

substituent: molecule; length of the C-C bond (Å)
- nitro: O=[N+]([O-])CCCCl; 1.510
- 2-hydroxyethyl: OCCCCCCl; 1.520
- dimethylamino: CN(C)CCCCl; 1.521
- mercapto: SCCCCl; 1.522
- propargyl: C#CCCCCCl; 1.523
- methylsulfonyl: CS(=O)(=O)CCCCl; 1.526
- 2-oxopropyl: CC(=O)CCCCCl; 1.527
- vinyl: C=CCCCCl; 1.529
- 2-furyl: ClCCCc1ccco1; 1.530
- isopropenyl: C=C(C)CCCCl; 1.531
- phenyl: ClCCCc1ccccc1; 1.531
- 4-nitrophenyl: O=[N+]([O-])c1ccc(CCCCl)cc1; 1.531

Length of the N-S bond

substituent: molecule; length of the N-S bond (Å)
- isopropyl: CC(C)CNS(=O)(=O)CN(C)C; 1.619
- aminomethyl: CN(C)CS(=O)(=O)NCCN; 1.621
- hydroxymethyl: CN(C)CS(=O)(=O)NCCO; 1.623
- ethynyl: C#CCNS(=O)(=O)CN(C)C; 1.623
- hydroxy: CN(C)CS(=O)(=O)NCO; 1.623
- methylthio: CSCNS(=O)(=O)CN(C)C; 1.627
- methylsulfonyl: CN(C)CS(=O)(=O)NCS(C)(=O)=O; 1.632
- methoxy: COCNS(=O)(=O)CN(C)C; 1.641
- nitro: CN(C)CS(=O)(=O)NC[N+](=O)[O-]; 1.642
- methoxycarbonyl: COC(=O)CNS(=O)(=O)CN(C)C; 1.642
- chloro: CN(C)CS(=O)(=O)NCCl; 1.650
- phenyl: CN(C)CS(=O)(=O)NCc1ccccc1; 1.652

Length of the N:N bond

substituent: molecule; length of the N:N bond (Å)
- carboxy: COC(=O)c1cc(C(=O)O)[nH]n1; 1.325
- methoxycarbonyl: COC(=O)c1cc(C(=O)OC)[nH]n1; 1.326
- carbamoyl: COC(=O)c1cc(C(N)=O)[nH]n1; 1.326
- methylsulfonyl: COC(=O)c1cc(S(C)(=O)=O)[nH]n1; 1.327
- nitro: COC(=O)c1cc([N+](=O)[O-])[nH]n1; 1.328
- mercapto: COC(=O)c1cc(S)[nH]n1; 1.329
- chloro: COC(=O)c1cc(Cl)[nH]n1; 1.337
- acetamido: COC(=O)c1cc(NC(C)=O)[nH]n1; 1.340
- fluoro: COC(=O)c1cc(F)[nH]n1; 1.344
- methoxy: COC(=O)c1cc(OC)[nH]n1; 1.346
- hydroxy: COC(=O)c1cc(O)[nH]n1; 1.346
- dimethylamino: COC(=O)c1cc(N(C)C)[nH]n1; 1.348